# Computed enthalpies of homolysis (isolated molecules, 298.15 K, ±0.6 kcal/mol)

## CC(C)c1cc(CN)nc([N+](=O)[O-])c1

| bond | radicals formed | enthalpy of homolysis (kcal/mol) |
| --- | --- | --- |
| C-H | CC(C)c1[c]c([N+](=O)[O-])nc(CN)c1 + [H] (hydrogen atom) | 114.9 |
| C-H | CC(C)c1[c]c(CN)nc([N+](=O)[O-])c1 + [H] (hydrogen atom) | 113.3 |
| C-C | C[CH]C (isopropyl radical) + NCc1c[c]cc([N+](=O)[O-])n1 | 102.3 |
| C-H | [CH2]C(C)c1cc(CN)nc([N+](=O)[O-])c1 + [H] (hydrogen atom) | 102.0 |
| N-H | CC(C)c1cc(C[NH])nc([N+](=O)[O-])c1 + [H] (hydrogen atom) | 100.5 |
| C-C | CC(C)c1c[c]nc([N+](=O)[O-])c1 + [CH2]N | 94.2 |
| C-H | C[C](C)c1cc(CN)nc([N+](=O)[O-])c1 + [H] (hydrogen atom) | 86.5 |
| C-C | [CH3] (methyl radical) + C[CH]c1cc(CN)nc([N+](=O)[O-])c1 | 77.3 |
| C-N | [CH2]c1cc(C(C)C)cc([N+](=O)[O-])n1 + [NH2] (amino radical) | 75.3 |
| C-H | CC(C)c1cc([CH]N)nc([N+](=O)[O-])c1 + [H] (hydrogen atom) | 75.2 |
| C-N | CC(C)c1c[c]nc(CN)c1 + O=[N+][O-] | 67.1 |

## Fc1ccc(F)s1

| bond | radicals formed | enthalpy of homolysis (kcal/mol) |
| --- | --- | --- |
| C-F | [F] (fluorine atom) + Fc1cc[c]s1 | 123.5 |
| C-H | Fc1[c]cc(F)s1 + [H] (hydrogen atom) | 117.9 |

## COc1nc(-c2ccccc2)c[nH]1

| bond | radicals formed | enthalpy of homolysis (kcal/mol) |
| --- | --- | --- |
| C-C | COc1n[c]c[nH]1 + [c]1ccccc1 (phenyl radical) | 125.4 |
| C-H | COc1nc(-c2ccccc2)[c][nH]1 + [H] (hydrogen atom) | 120.1 |
| C-H | COc1nc(-c2cc[c]cc2)c[nH]1 + [H] (hydrogen atom) | 112.9 |
| C-H | COc1nc(-c2c[c]ccc2)c[nH]1 + [H] (hydrogen atom) | 112.3 |
| C-H | COc1nc(-c2[c]cccc2)c[nH]1 + [H] (hydrogen atom) | 112.0 |
| C-O | C[O] (methoxy radical) + [c]1nc(-c2ccccc2)c[nH]1 | 110.2 |
| C-H | [CH2]Oc1nc(-c2ccccc2)c[nH]1 + [H] (hydrogen atom) | 99.3 |
| N-H | COC1=NC(c2ccccc2)=C[N]1 + [H] (hydrogen atom) | 82.9 |
| C-O | [CH3] (methyl radical) + [O]c1nc(-c2ccccc2)c[nH]1 | 54.4 |